Geometry and vibrations, calculated (isolated molecules, Å, at the energy minimum)

OB(O)[C@H]1[C@H]2C[C@](O)(Oc3ccco3)CC[C@H]2C[C@H]1O, C13H19BO6:

Frequencies (harmonic, cm-1): 43, 52, 64, 74, 92, 114, 130, 137, 177, 193, 256, 276, 306, 330, 346, 356, 382, 400, 426, 433, 455, 475, 503, 513, 532, 558, 572, 593, 600, 612, 636, 649, 668, 717, 755, 774, 782, 790, 800, 832, 851, 873, 894, 899, 915, 940, 957, 963, 988, 999, 1010, 1024, 1027, 1035, 1045, 1062, 1099, 1103, 1117, 1128, 1157, 1169, 1179, 1189, 1209, 1230, 1242, 1246, 1258, 1272, 1284, 1292, 1300, 1305, 1348, 1354, 1365, 1376, 1380, 1389, 1405, 1408, 1409, 1415, 1440, 1459, 1484, 1492, 1497, 1513, 1563, 1656, 2976, 3019, 3034, 3040, 3043, 3053, 3060, 3064, 3084, 3104, 3111, 3116, 3261, 3274, 3298, 3797, 3806, 3842, 3845
Zero-point energy: 8.830 eV
Entropy at 298.15 K (vibrations below 60 cm^-1 counted as 60): 560.7 J/(mol K)
Rotational constants (GHz): 0.473, 0.310, 0.226

39
OB(O)[C@H]1[C@H]2C[C@](O)(Oc3ccco3)CC[C@H]2C[C@H]1O
H -1.50 -0.44 0.64
H -0.55 -1.11 -0.66
O 1.54 -2.59 0.20
C 0.52 0.33 0.56
H 2.36 0.53 -2.53
H -0.77 3.55 1.01
B 1.13 -2.10 1.41
O -0.41 1.19 -2.09
H 2.47 -1.83 -3.94
C -1.37 0.84 -1.04
C 1.59 -1.31 -3.60
H 1.22 2.08 1.57
H -0.77 -1.93 3.17
H -0.14 -2.55 -4.28
H 1.65 -1.92 -0.48
C -1.68 2.12 -0.32
O 0.90 -3.01 2.40
H 1.06 -3.91 2.11
O -2.55 0.39 -1.62
C 0.22 0.18 -2.68
H -0.32 1.93 3.37
C -0.47 2.69 0.41
O -1.10 -1.04 3.00
C 0.32 -1.70 -3.80
H -1.56 1.16 2.40
H 0.24 3.07 -0.34
H 0.58 -0.20 3.84
C 1.54 -0.08 -2.86
H 1.30 0.45 -0.19
O -0.55 -0.80 -3.24
H -2.07 2.84 -1.04
C -0.48 1.23 2.56
C 0.97 -0.57 1.72
H -2.37 -0.43 -2.09
H 1.98 -0.22 2.01
H -2.49 1.89 0.38
C -0.75 -0.19 -0.11
C 0.25 1.66 1.28
C 0.04 -0.19 2.89

OB(O)[C@H]1[C@H]2C[C@](O)(Oc3ccco3)CC[C@H]2C[C@@H]1O, C13H19BO6:

Frequencies (harmonic, cm-1): 4, 41, 56, 60, 82, 106, 113, 131, 152, 182, 262, 266, 296, 312, 329, 339, 362, 375, 415, 424, 454, 459, 466, 498, 524, 554, 576, 585, 596, 612, 632, 638, 656, 701, 720, 759, 780, 804, 825, 848, 861, 876, 893, 901, 926, 936, 963, 970, 986, 1003, 1017, 1029, 1035, 1044, 1068, 1090, 1100, 1105, 1114, 1136, 1142, 1168, 1182, 1190, 1209, 1231, 1235, 1236, 1262, 1274, 1280, 1295, 1300, 1305, 1337, 1348, 1369, 1379, 1395, 1403, 1406, 1411, 1417, 1419, 1435, 1444, 1478, 1489, 1495, 1505, 1557, 1657, 2986, 3014, 3032, 3037, 3047, 3053, 3057, 3080, 3082, 3096, 3100, 3112, 3262, 3282, 3291, 3808, 3812, 3841, 3848
Zero-point energy: 8.812 eV
Entropy at 298.15 K (vibrations below 60 cm^-1 counted as 60): 571.5 J/(mol K)
Rotational constants (GHz): 0.508, 0.277, 0.204

39
OB(O)[C@H]1[C@H]2C[C@](O)(Oc3ccco3)CC[C@H]2C[C@@H]1O
O -2.38 1.14 3.12
C -0.20 0.48 2.07
C 0.46 0.24 -1.74
O 0.68 -1.18 -1.94
H 2.38 0.61 -2.59
C -0.42 -1.95 -2.00
H 2.89 -0.65 -0.59
C -2.18 -3.22 -2.47
C 0.42 -0.04 0.77
C 2.63 0.40 -0.45
H -1.93 -1.34 1.20
H 0.26 0.74 -3.58
H -0.38 2.37 3.90
H -3.31 0.91 3.24
H 0.45 -1.13 0.73
H -1.31 0.04 -0.56
H -2.34 -3.86 -0.34
H 0.32 -0.03 2.89
H 2.37 -0.03 1.62
C 1.84 0.53 0.85
O -0.30 0.75 -2.80
H -2.98 -3.73 -2.99
O -0.82 -2.54 -0.84
C 0.29 1.94 2.14
O 0.48 2.39 3.47
C 1.63 1.96 1.37
H -0.47 1.56 -0.39
C -1.90 -3.31 -1.15
H 2.42 2.27 2.05
H -1.11 -2.01 -4.05
H 3.56 0.96 -0.39
B -1.73 0.26 2.31
O -2.45 -0.78 1.78
C 1.84 0.86 -1.67
C -0.32 0.48 -0.46
H 1.69 1.94 -1.66
C -1.21 -2.33 -3.03
H 1.59 2.69 0.56
H -0.43 2.61 1.65

OB(O)[C@H]1[C@H]2CCCC[C@H]21, C7H13BO2:

Frequencies (harmonic, cm-1): 36, 109, 123, 174, 242, 333, 376, 410, 435, 491, 524, 531, 594, 620, 655, 745, 764, 792, 822, 870, 924, 949, 953, 987, 1016, 1022, 1035, 1043, 1093, 1107, 1120, 1157, 1171, 1207, 1239, 1270, 1290, 1308, 1354, 1379, 1382, 1390, 1394, 1420, 1426, 1452, 1493, 1500, 1503, 1515, 3015, 3022, 3033, 3034, 3052, 3078, 3084, 3087, 3104, 3149, 3163, 3893, 3895
Zero-point energy: 5.477 eV
Entropy at 298.15 K (vibrations below 60 cm^-1 counted as 60): 396.4 J/(mol K)
Rotational constants (GHz): 1.874, 1.123, 1.037

23
OB(O)[C@H]1[C@H]2CCCC[C@H]21
C -1.23 0.35 -0.65
O 0.32 -2.38 1.52
C -0.71 1.53 0.16
H 1.62 -0.02 -2.02
H 0.90 2.22 -1.10
H 0.70 -2.69 0.69
H 1.12 2.57 0.61
H -1.95 -0.37 2.25
H -1.99 -1.69 -0.46
C 1.23 -0.43 -1.08
H -1.30 2.41 -0.07
B -0.67 -1.47 1.31
C -0.26 -0.64 -1.26
H 1.41 0.09 1.02
C 1.59 0.54 0.04
C -1.16 -1.07 -0.13
O -1.25 -0.99 2.45
C 0.77 1.81 -0.09
H -2.10 0.57 -1.26
H 1.73 -1.39 -0.94
H -0.54 -1.02 -2.24
H -0.84 1.34 1.23
H 2.65 0.75 -0.01

OB(O)[C@H]1C[C@H](/C=N/[C@@H]2CCC[C@@H]3[C@H]4CCC[C@@H]4CC[C@H]32)CS1, C18H30BNO2S:

Frequencies (harmonic, cm-1): 12, 24, 31, 45, 50, 71, 81, 88, 107, 125, 165, 194, 198, 204, 227, 235, 275, 307, 313, 343, 359, 363, 392, 411, 419, 451, 460, 481, 493, 500, 514, 526, 573, 590, 598, 625, 647, 660, 710, 755, 767, 770, 799, 825, 841, 853, 861, 877, 884, 908, 914, 919, 941, 954, 962, 984, 988, 1006, 1013, 1024, 1025, 1032, 1047, 1064, 1073, 1075, 1091, 1094, 1100, 1111, 1121, 1124, 1136, 1142, 1151, 1162, 1165, 1178, 1184, 1200, 1220, 1226, 1242, 1244, 1250, 1260, 1266, 1278, 1283, 1286, 1293, 1309, 1316, 1325, 1331, 1332, 1340, 1344, 1348, 1358, 1362, 1371, 1374, 1378, 1383, 1384, 1392, 1399, 1409, 1412, 1417, 1442, 1488, 1489, 1489, 1492, 1493, 1498, 1500, 1503, 1504, 1520, 1722, 2924, 2958, 2964, 2972, 2978, 2991, 3002, 3010, 3014, 3020, 3030, 3031, 3032, 3035, 3054, 3062, 3066, 3066, 3070, 3070, 3074, 3080, 3081, 3086, 3096, 3101, 3113, 3127, 3726, 3854
Zero-point energy: 12.767 eV
Entropy at 298.15 K (vibrations below 60 cm^-1 counted as 60): 650.9 J/(mol K)
Rotational constants (GHz): 0.467, 0.092, 0.081

53
OB(O)[C@H]1C[C@H](/C=N/[C@@H]2CCC[C@@H]3[C@H]4CCC[C@@H]4CC[C@H]32)CS1
C -4.70 0.08 3.15
H -1.09 -0.98 -3.03
O -5.35 2.58 3.35
N -0.25 0.66 1.58
C -0.24 -0.43 -2.63
B -5.32 1.44 2.61
C 1.07 -0.97 -3.17
C 0.97 0.07 1.05
H -1.90 -0.76 4.65
C -0.24 -0.50 -1.10
H 1.03 0.11 -5.02
H -6.17 2.30 1.10
C 2.87 -1.04 -4.78
H 2.15 0.83 -2.83
C 2.17 0.80 1.66
H -3.32 -1.45 2.47
O -5.82 1.44 1.34
C -2.29 0.40 2.86
H -2.40 1.45 2.61
H 4.31 -0.14 -3.36
H 0.91 1.26 -0.72
C 2.26 -0.23 -2.57
H 2.38 -1.40 -0.80
C 1.34 -0.88 -4.66
H -1.78 0.99 4.90
H 4.32 0.84 1.51
H 3.62 -0.76 1.37
H 3.44 1.45 -0.73
S -4.08 0.24 4.86
C -2.32 0.21 4.37
H -0.23 -1.56 -0.79
H 4.42 -0.01 -0.84
C -3.49 -0.38 2.32
C 3.49 0.39 -0.44
H 3.13 -2.04 -5.13
C 2.30 -0.34 -1.05
H -5.47 -0.70 3.14
H 3.75 -1.74 -2.91
H 2.15 0.68 2.74
C 3.48 0.28 1.08
H -0.35 0.61 -2.95
H 2.06 1.86 1.45
H 0.79 -1.62 -5.24
H -4.95 2.42 4.21
H 1.16 -2.03 -2.86
H -1.15 -0.06 -0.70
H 1.03 -1.00 1.30
C 3.44 -0.80 -3.36
H 3.29 -0.34 -5.50
C 0.97 0.19 -0.48
H -3.65 -0.20 1.26
H -0.76 -1.15 2.46
C -1.00 -0.09 2.27

OB(O)[C@H]1C[C@H](/C=N\[C@@H]2CCC[C@@H]3[C@@H]2CC[C@H]2CCC[C@H]23)CS1, C18H30BNO2S:

Frequencies (harmonic, cm-1): 17, 28, 38, 52, 73, 80, 87, 96, 107, 137, 148, 200, 207, 236, 246, 252, 280, 312, 337, 352, 357, 379, 398, 414, 426, 450, 469, 481, 495, 519, 523, 580, 592, 631, 644, 657, 680, 713, 744, 751, 759, 798, 803, 814, 839, 846, 862, 869, 872, 883, 900, 904, 908, 924, 946, 952, 979, 991, 993, 1007, 1019, 1020, 1030, 1042, 1052, 1062, 1071, 1075, 1078, 1083, 1096, 1118, 1129, 1132, 1135, 1167, 1168, 1182, 1191, 1202, 1221, 1223, 1236, 1242, 1245, 1261, 1270, 1282, 1287, 1294, 1302, 1310, 1312, 1324, 1329, 1334, 1340, 1343, 1360, 1365, 1373, 1376, 1377, 1384, 1386, 1395, 1400, 1402, 1410, 1411, 1447, 1458, 1482, 1488, 1489, 1490, 1495, 1497, 1501, 1504, 1505, 1522, 1717, 2970, 2998, 3002, 3006, 3011, 3017, 3018, 3025, 3029, 3037, 3042, 3046, 3050, 3053, 3054, 3056, 3058, 3061, 3062, 3065, 3074, 3075, 3085, 3087, 3100, 3106, 3112, 3126, 3738, 3895
Zero-point energy: 12.804 eV
Entropy at 298.15 K (vibrations below 60 cm^-1 counted as 60): 639.5 J/(mol K)
Rotational constants (GHz): 0.532, 0.104, 0.096

53
OB(O)[C@H]1C[C@H](/C=N\[C@@H]2CCC[C@@H]3[C@@H]2CC[C@H]2CCC[C@H]23)CS1
C -1.21 0.16 0.59
C 0.91 0.39 -3.36
H -3.27 -1.50 3.42
H -0.52 0.40 -1.41
S 3.18 1.29 -4.48
H 0.92 1.38 -5.29
H -0.76 0.90 4.73
H -1.83 -1.52 -0.60
H -0.41 -0.88 -5.76
C -0.81 0.50 2.03
H -0.19 2.24 3.16
H -2.24 0.06 5.15
C 1.50 0.61 -4.77
H -2.74 0.77 2.91
C -1.24 -2.20 3.49
C -1.90 0.09 3.03
H 0.77 3.50 1.25
H 2.36 -1.13 -3.00
H -0.64 -1.90 0.63
C -2.66 -1.73 1.38
C -2.36 -1.37 2.83
C 0.59 2.42 1.17
H -3.59 -1.22 1.08
H -0.70 2.64 -0.54
B 1.53 -0.73 -5.65
H 0.06 -0.29 -3.40
C -0.49 1.99 2.15
H -0.48 -2.46 2.76
C 1.93 -0.49 -1.05
C 3.22 0.79 -2.73
H -2.85 -2.80 1.30
H 2.79 -1.06 -0.70
C -1.54 -1.32 0.44
H 4.19 0.34 -2.50
C -0.64 -1.29 4.59
C -0.13 0.58 -0.41
O 2.69 -1.31 -6.02
H -1.41 2.56 1.94
H -1.64 -3.13 3.89
N 1.08 -0.20 -0.16
H 3.09 1.67 -2.10
H 0.58 1.34 -2.95
C 2.06 -0.19 -2.53
H 1.53 1.92 1.42
H -0.76 -1.72 5.58
C -1.39 0.05 4.47
H 3.43 -0.79 -5.71
H 0.11 -0.06 2.25
H 0.99 2.35 -0.96
C 0.20 2.07 -0.26
H -2.11 0.75 0.35
H 0.43 -1.15 4.42
O 0.38 -1.34 -6.04